# Electron affinities of radicals (computed, gas phase, 298.15 K, machine-learned potential, ±0.5 kcal/mol)

radical,anion,electron affinity (kcal/mol)
CS(=O)(=O)[CH]NCN,CS(=O)(=O)[CH-]NCN,37.4
N#C[C]1CCN(Cl)C1,N#C[C-]1CCN(Cl)C1,40.4
CS(=O)(=O)CNC[NH],CS(=O)(=O)CNC[NH-],41.5
[O]CCC1C=C1,[O-]CCC1C=C1,42.1
COC(=O)[CH]SCF,COC(=O)[CH-]SCF,48.4
CN(C)CC([O])CN,CN(C)CC([O-])CN,49.7
[O]c1ccccc1,[O-]c1ccccc1,52.1
[CH2]S(=O)(=O)CNCN,[CH2-]S(=O)(=O)CNCN,57.6
[C]#CCCOCN(C)C,[C-]#CCCOCN(C)C,68.8